# Reaction enthalpies from bond strengths (computed, gas phase, 298.15 K, bond dissociation enthalpies in kcal/mol, ±0.5 kcal/mol)

O=c1ccn(Cl)cc1 + ammonia (N) → NCl + O=c1cc[nH]cc1
Broken: Cl-N in O=c1ccn(Cl)cc1 42.8, N-H in ammonia (N) 107.2
Formed: Cl-N in NCl 61.3, N-H in O=c1cc[nH]cc1 91.1
ΔH = 150.0 - 152.4 = -2.4 kcal/mol